Isomers (computed, isolated molecules, 298.15 K, ±0.6 kcal/mol)

C14H13FS

{"isomer": "C#CC/C=C\\S[C@H](C=C)c1ccc(F)cc1", "delta_h_relative_to_the_lowest_isomer_listed_kcal_per_mol": 71.7}
{"isomer": "Fc1ccc(-c2ccc(C3CCC3)s2)cc1", "delta_h_relative_to_the_lowest_isomer_listed_kcal_per_mol": 18.7}
{"isomer": "Fc1ccc(CSCc2ccccc2)cc1", "delta_h_relative_to_the_lowest_isomer_listed_kcal_per_mol": 0.0}

C9H6N4O

{"isomer": "C#Cc1conc1Nc1cccnn1", "delta_h_relative_to_the_lowest_isomer_listed_kcal_per_mol": 119.4}
{"isomer": "O=C(c1cccnc1)c1cncnn1", "delta_h_relative_to_the_lowest_isomer_listed_kcal_per_mol": 63.6}
{"isomer": "N#Cc1ccc(CC(=O)N=[N+]=[N-])cc1", "delta_h_relative_to_the_lowest_isomer_listed_kcal_per_mol": 60.5}
{"isomer": "N#CNC(=O)Nc1ccc(C#N)cc1", "delta_h_relative_to_the_lowest_isomer_listed_kcal_per_mol": 24.7}
{"isomer": "N#Cc1nc2ccc(C(N)=O)cc2[nH]1", "delta_h_relative_to_the_lowest_isomer_listed_kcal_per_mol": 10.3}
{"isomer": "N#Cc1ccc2nc(C(N)=O)[nH]c2c1", "delta_h_relative_to_the_lowest_isomer_listed_kcal_per_mol": 0.0}

C5H13N3OS

{"isomer": "COCNC(=S)NN(C)C", "delta_h_relative_to_the_lowest_isomer_listed_kcal_per_mol": 43.5}
{"isomer": "NN[C@H]1NCSC[C@@H]1CO", "delta_h_relative_to_the_lowest_isomer_listed_kcal_per_mol": 40.3}
{"isomer": "CN(C)NC(=S)NCCO", "delta_h_relative_to_the_lowest_isomer_listed_kcal_per_mol": 34.8}
{"isomer": "CN(C)[C@H](N)C(=O)NCS", "delta_h_relative_to_the_lowest_isomer_listed_kcal_per_mol": 11.0}
{"isomer": "CS[C@H](N)C(=O)NCCN", "delta_h_relative_to_the_lowest_isomer_listed_kcal_per_mol": 6.3}
{"isomer": "CN(C)CNC(=O)NCS", "delta_h_relative_to_the_lowest_isomer_listed_kcal_per_mol": 5.8}
{"isomer": "CSCNC(=O)[C@H](N)CN", "delta_h_relative_to_the_lowest_isomer_listed_kcal_per_mol": 3.7}
{"isomer": "CSCNC(=O)NCCN", "delta_h_relative_to_the_lowest_isomer_listed_kcal_per_mol": 0.0}

C8H14O4

{"isomer": "COC(=O)CC(C)(C)C(=O)OC", "delta_h_relative_to_the_lowest_isomer_listed_kcal_per_mol": 7.8}
{"isomer": "COC(=O)[C@H](C)CCOC(C)=O", "delta_h_relative_to_the_lowest_isomer_listed_kcal_per_mol": 6.8}
{"isomer": "COC(=O)C(C)(C)COC(C)=O", "delta_h_relative_to_the_lowest_isomer_listed_kcal_per_mol": 5.0}
{"isomer": "CC(=O)OCC(C)(C)OC(C)=O", "delta_h_relative_to_the_lowest_isomer_listed_kcal_per_mol": 0.7}
{"isomer": "CC(=O)OCC[C@H](C)OC(C)=O", "delta_h_relative_to_the_lowest_isomer_listed_kcal_per_mol": 0.0}

C10H11NO4

{"isomer": "COC(=O)C[C@H](N=O)Oc1ccccc1", "delta_h_relative_to_the_lowest_isomer_listed_kcal_per_mol": 72.7}
{"isomer": "CCc1cccc(C(=O)OC[N+](=O)[O-])c1", "delta_h_relative_to_the_lowest_isomer_listed_kcal_per_mol": 69.0}
{"isomer": "CCCOC(=O)c1cccc([N+](=O)[O-])c1", "delta_h_relative_to_the_lowest_isomer_listed_kcal_per_mol": 67.9}
{"isomer": "NCC(=O)OC(=O)COc1ccccc1", "delta_h_relative_to_the_lowest_isomer_listed_kcal_per_mol": 20.5}
{"isomer": "CC(=O)N[C@H]1COC(=O)[C@H]1c1ccco1", "delta_h_relative_to_the_lowest_isomer_listed_kcal_per_mol": 14.1}
{"isomer": "COC(=O)c1cccc(NC(=O)CO)c1", "delta_h_relative_to_the_lowest_isomer_listed_kcal_per_mol": 3.0}
{"isomer": "NC(=O)COC(=O)c1cccc(CO)c1", "delta_h_relative_to_the_lowest_isomer_listed_kcal_per_mol": 1.1}
{"isomer": "NCc1cccc(C(=O)OCC(=O)O)c1", "delta_h_relative_to_the_lowest_isomer_listed_kcal_per_mol": 0.0}

C13H12N4O3

{"isomer": "CCOc1cc(/C=N/c2ccccc2)nnc1[N+](=O)[O-]", "delta_h_relative_to_the_lowest_isomer_listed_kcal_per_mol": 80.3}
{"isomer": "CCc1nnncc1CC(=O)c1ccccc1[N+](=O)[O-]", "delta_h_relative_to_the_lowest_isomer_listed_kcal_per_mol": 79.1}
{"isomer": "NNc1cccc(C(=O)[C@H](c2ccncc2)[N+](=O)[O-])c1", "delta_h_relative_to_the_lowest_isomer_listed_kcal_per_mol": 62.9}
{"isomer": "COCc1cccc(COc2nccc3nnoc23)n1", "delta_h_relative_to_the_lowest_isomer_listed_kcal_per_mol": 33.2}
{"isomer": "COc1cc(Oc2cn[nH]n2)cc2cnc(CO)cc12", "delta_h_relative_to_the_lowest_isomer_listed_kcal_per_mol": 12.3}
{"isomer": "O=C(Nc1cnccn1)c1cncc(OC[C@H]2CO2)c1", "delta_h_relative_to_the_lowest_isomer_listed_kcal_per_mol": 12.2}
{"isomer": "O[C@H](Cc1nnco1)Oc1cc2c(c3[nH]cnc13)CC2", "delta_h_relative_to_the_lowest_isomer_listed_kcal_per_mol": 8.9}
{"isomer": "COc1cc2n[nH]cc2cc1OC(=O)c1[nH]ncc1C", "delta_h_relative_to_the_lowest_isomer_listed_kcal_per_mol": 0.0}